Cube of single atoms of S and Zn, Zn17S2, calculated:

Start (Å):
Zn (0.03, -0.01, -0.04); Zn (2.11, 0.09, -0.06); Zn (4.24, -0.07, -0.11); Zn (4.36, 1.79, 0.02); Zn (4.51, 4.06, -0.02); Zn (2.77, 4.37, -0.02); Zn (0.63, 4.43, -0.03); Zn (-0.00, 3.19, 0.02); Zn (0.02, 0.05, 3.33); Zn (3.05, 0.04, 4.54); Zn (4.49, 0.84, 4.35); Zn (4.41, 2.83, 4.58); Zn (3.98, 4.52, 4.52); Zn (1.89, 4.61, 4.50); Zn (0.12, 4.29, 4.38); Zn (-0.01, 2.01, 4.51); S (4.48, -0.11, 2.22); Zn (4.52, 4.44, 2.22); S (-0.01, 4.44, 2.19)

Relaxed: Zn17S2
Energy released: 41.5 eV, ±2%

Heated to 2200 K, 1.5 ps at each temperature: Zn12S2 and 5 Zn